Computed geometry of C=C(C)/C(C)=C/C, C7H12 (isolated molecules, Å, at the energy minimum)

19
C=C(C)/C(C)=C/C C7H12
C -0.324 -0.538 2.561
H -0.506 0.487 2.869
H -1.187 -1.137 2.857
H 1.363 -1.882 -1.081
C -0.340 1.723 0.457
H 0.025 1.907 -2.020
C 0.219 0.864 -2.221
H 0.679 -1.592 -2.681
H -0.530 1.890 1.512
H 0.138 -1.698 0.778
C 0.211 -0.069 -1.256
H -0.352 -2.147 -1.361
H 0.423 0.591 -3.246
H 0.507 2.346 0.166
H 0.527 -0.913 3.132
H -1.208 2.077 -0.100
C -0.067 0.277 0.153
C 0.491 -1.503 -1.614
C -0.068 -0.684 1.095

Rotational constants (GHz): 4.129, 1.874, 1.320